Conformers, calculated (gas phase, atoms numbered as in the SMILES, hydrogens last, from a machine-learned potential, ±0.1 kcal/mol)

**CC(=O)OCN(C)C(=O)CCc1ccccc1**

conformer,shape,ΔE (kcal/mol)
1,C1-C2-O4-C5 -177°; C2-O4-C5-N6 80°; O4-C5-N6-C7 -96°; C5-N6-C8-O9 5°; N6-C8-C10-C11 133°,0.00
2,C1-C2-O4-C5 -179°; C2-O4-C5-N6 -177°; O4-C5-N6-C7 -76°; C5-N6-C8-O9 -163°; N6-C8-C10-C11 165°,1.26
3,C1-C2-O4-C5 -179°; C2-O4-C5-N6 -179°; O4-C5-N6-C7 77°; C5-N6-C8-O9 164°; N6-C8-C10-C11 -166°,1.28
4,C1-C2-O4-C5 179°; C2-O4-C5-N6 177°; O4-C5-N6-C7 -80°; C5-N6-C8-O9 -170°; N6-C8-C10-C11 -180°,1.32
5,C1-C2-O4-C5 177°; C2-O4-C5-N6 -154°; O4-C5-N6-C7 -70°; C5-N6-C8-O9 -165°; N6-C8-C10-C11 -89°,1.39

**CC(=O)OCN(C)C(=O)CCl**

conformer,shape,ΔE (kcal/mol)
1,C1-C2-O4-C5 -176°; C2-O4-C5-N6 83°; O4-C5-N6-C7 60°; C5-N6-C8-O9 169°; N6-C8-C10-Cl11 -64°,0.00
2,C1-C2-O4-C5 -177°; C2-O4-C5-N6 83°; O4-C5-N6-C7 -96°; C5-N6-C8-O9 -171°; N6-C8-C10-Cl11 74°,0.78
3,C1-C2-O4-C5 -179°; C2-O4-C5-N6 86°; O4-C5-N6-C7 -90°; C5-N6-C8-O9 5°; N6-C8-C10-Cl11 70°,1.92
4,C1-C2-O4-C5 -179°; C2-O4-C5-N6 -179°; O4-C5-N6-C7 73°; C5-N6-C8-O9 -7°; N6-C8-C10-Cl11 -74°,2.88
5,C1-C2-O4-C5 179°; C2-O4-C5-N6 177°; O4-C5-N6-C7 -76°; C5-N6-C8-O9 0°; N6-C8-C10-Cl11 -64°,2.99

**CC(=O)OCN(C)C(=O)CF**

conformer,shape,ΔE (kcal/mol)
1,C1-C2-O4-C5 177°; C2-O4-C5-N6 -82°; O4-C5-N6-C7 -58°; C5-N6-C8-O9 -162°; N6-C8-C10-F11 41°,0.00
2,C1-C2-O4-C5 -179°; C2-O4-C5-N6 84°; O4-C5-N6-C7 -94°; C5-N6-C8-O9 6°; N6-C8-C10-F11 49°,1.97
3,C1-C2-O4-C5 180°; C2-O4-C5-N6 -174°; O4-C5-N6-C7 74°; C5-N6-C8-O9 161°; N6-C8-C10-F11 -49°,2.02
4,C1-C2-O4-C5 178°; C2-O4-C5-N6 177°; O4-C5-N6-C7 -77°; C5-N6-C8-O9 -3°; N6-C8-C10-F11 -41°,2.73
5,C1-C2-O4-C5 178°; C2-O4-C5-N6 177°; O4-C5-N6-C7 -73°; C5-N6-C8-O9 9°; N6-C8-C10-F11 54°,2.93